Distorted molecules: computed positions (Å) and forces (eV/Å, ±0.009); atoms in the order of the SMILES, hydrogens last

COC(=O)C[C@H](O)[C@H](O)C1CCC1:

Energy above the relaxed shape: 2.284 eV

atom x y z Fx Fy Fz
C1 -1.283 4.020 2.408 2.551 1.188 5.213
O2 -0.942 3.216 1.402 1.156 -2.275 -3.036
C3 -0.332 2.068 1.657 1.018 -2.268 5.709
O4 -0.116 1.624 2.899 -1.216 2.532 -5.671
C5 0.087 1.274 0.461 -3.455 -2.620 0.782
C6 0.391 -0.245 0.816 4.966 4.717 -1.241
O7 1.510 -0.191 1.715 1.274 -3.097 -4.103
C8 0.959 -0.934 -0.398 1.349 -1.809 -0.124
O9 2.179 -0.328 -0.920 -1.085 0.093 0.635
C10 -0.012 -1.071 -1.533 0.789 2.160 -0.459
C11 -1.176 -1.995 -1.306 -0.106 -1.294 3.687
C12 -0.402 -3.135 -1.977 -2.346 1.955 -4.356
C13 0.486 -1.959 -2.632 1.161 -2.814 -1.553
H14 -1.972 3.561 3.077 -0.751 -0.409 0.419
H15 -1.654 4.931 2.066 -0.518 1.279 -0.866
H16 -0.332 4.236 3.130 -2.025 -0.347 -1.737
H17 -0.784 1.204 -0.226 0.388 0.583 0.263
H18 0.864 1.707 -0.051 1.954 0.963 -1.084
H19 -0.399 -0.708 1.209 -3.164 -1.861 1.532
H20 1.286 0.217 2.471 -1.589 2.343 4.003
H21 1.258 -1.972 -0.069 -0.359 0.779 -0.072
H22 2.757 -0.142 -0.164 -0.386 -0.181 -0.099
H23 -0.191 -0.051 -1.892 -0.430 -0.078 0.127
H24 -2.040 -1.639 -1.813 -0.798 -0.119 -0.375
H25 -1.409 -2.250 -0.175 0.036 0.794 -2.115
H26 -1.001 -3.805 -2.674 0.777 0.907 0.707
H27 0.126 -3.734 -1.372 1.868 -1.883 2.455
H28 0.097 -1.750 -3.677 0.507 0.088 1.362
H29 1.605 -2.205 -2.680 -1.566 0.672 -0.005

N#Cc1ccc(CC(=O)Oc2ccccc2)cc1:

Energy above the relaxed shape: 2.049 eV

atom x y z Fx Fy Fz
N1 -0.833 1.147 6.052 0.325 -0.853 7.711
C2 -0.876 1.277 4.959 -0.462 0.498 -7.222
C3 -0.941 1.413 3.549 -0.955 -0.123 -2.427
C4 -1.870 0.595 2.724 3.389 3.059 1.338
C5 -1.883 0.787 1.372 -0.654 -0.624 -0.132
C6 -1.099 1.759 0.733 0.955 -0.154 1.271
C7 -1.114 1.854 -0.748 -3.334 -0.095 -1.427
C8 -0.097 1.030 -1.423 3.330 -2.027 0.667
O9 1.070 1.333 -1.668 -2.897 -0.265 0.091
O10 -0.522 -0.338 -1.449 -0.449 2.904 0.528
C11 0.417 -1.247 -1.769 -0.009 -2.419 -4.257
C12 0.165 -1.954 -3.065 3.787 -0.087 4.912
C13 1.050 -2.978 -3.367 0.162 1.284 0.996
C14 2.168 -3.230 -2.549 0.920 -2.160 -0.707
C15 2.378 -2.595 -1.343 -0.801 0.673 -1.452
C16 1.520 -1.545 -1.021 -0.527 -0.166 0.759
C17 -0.221 2.559 1.488 -2.488 -3.013 3.145
C18 -0.144 2.393 2.941 -4.551 -3.915 -5.478
H19 -2.383 -0.117 3.258 -1.420 -1.594 0.674
H20 -2.544 0.129 0.804 0.290 0.364 -0.114
H21 -2.196 1.501 -1.143 2.435 0.950 0.793
H22 -0.942 2.883 -1.002 -0.049 0.438 -0.469
H23 -0.622 -1.675 -3.623 -2.631 0.767 -1.861
H24 0.917 -3.541 -4.240 -0.103 -0.675 -1.102
H25 2.873 -4.065 -2.889 -1.056 1.305 0.632
H26 3.208 -2.816 -0.732 0.704 -0.244 0.540
H27 1.624 -1.032 -0.098 0.263 0.459 0.666
H28 0.331 3.260 1.022 1.913 2.241 -1.404
H29 0.468 2.910 3.464 3.916 3.473 3.326

FC(F)c1ccco1:

Energy above the relaxed shape: 2.672 eV

atom x y z Fx Fy Fz
F1 -1.607 -1.938 0.639 -2.398 -0.801 2.839
C2 -0.748 -1.724 -0.257 2.111 3.165 -5.905
F3 0.204 -2.682 -0.238 0.222 -0.081 0.426
C4 -0.063 -0.218 -0.065 -4.046 -16.136 5.687
C5 -0.040 0.681 -0.825 0.051 13.230 -10.221
C6 0.648 1.776 0.014 -0.179 -0.771 -1.660
C7 0.944 1.134 1.160 0.334 0.494 1.178
O8 0.401 -0.132 1.146 1.713 1.131 1.544
H9 -1.257 -1.817 -1.376 1.142 0.470 2.726
H10 -0.514 0.835 -1.957 1.531 -0.659 3.507
H11 0.921 2.752 -0.382 -0.022 -0.354 0.544
H12 1.512 1.329 2.076 -0.460 0.313 -0.665

C=C[C@H](CF)O/C=C\[S@@](C)=O:

Energy above the relaxed shape: 9.894 eV

atom x y z Fx Fy Fz
C1 -2.457 -0.663 0.855 3.966 -5.597 -6.281
C2 -2.010 0.467 1.159 -4.100 6.743 5.472
C3 -0.824 1.327 0.885 1.550 -7.894 7.370
C4 -1.150 2.326 0.103 -1.487 8.373 -1.331
F5 -0.136 3.257 -0.081 1.092 0.980 0.975
O6 0.004 0.479 0.260 4.856 -3.916 -1.761
C7 0.775 -0.616 0.966 -7.664 11.962 8.240
C8 1.336 -1.446 0.335 7.522 -9.049 -5.803
S9 1.256 -2.082 -1.312 -12.113 31.793 0.395
C10 2.365 -0.712 -2.113 5.144 -12.715 -3.024
O11 1.573 -3.254 -1.441 10.091 -29.100 -2.349
H12 -1.774 -1.325 -0.050 -1.534 1.817 2.734
H13 -3.353 -1.137 0.865 -2.608 -0.692 1.171
H14 -2.894 1.061 1.938 2.571 -1.253 -2.060
H15 -0.365 1.599 1.878 -0.566 0.364 -0.630
H16 -2.005 2.846 0.523 -0.256 0.234 -0.256
H17 -1.227 2.113 -0.850 -1.792 -2.101 -4.525
H18 0.753 -0.407 2.185 0.328 -0.628 -3.371
H19 2.145 -2.037 0.745 -0.315 -0.283 1.030
H20 2.119 0.127 -1.839 -3.136 8.756 2.322
H21 2.432 -1.063 -3.281 -0.285 1.433 2.980
H22 3.375 -0.990 -1.593 -1.267 0.773 -1.302

CC/C=C/ON=O:

Energy above the relaxed shape: 1.724 eV

atom x y z Fx Fy Fz
C1 0.940 -2.000 0.284 4.510 -1.192 0.993
C2 -0.231 -1.269 -0.123 0.136 -0.079 -2.312
C3 0.085 0.084 -0.640 -4.764 2.014 5.911
C4 -0.615 1.084 0.056 5.060 0.864 -5.308
O5 -0.218 2.406 -0.426 -2.033 0.073 1.909
N6 -1.033 3.400 0.419 3.150 4.044 -3.030
O7 -0.670 4.547 0.086 -1.871 -4.872 1.692
H8 1.363 -1.598 1.246 -0.200 0.016 -0.926
H9 1.775 -1.836 -0.534 -1.370 -0.888 1.694
H10 0.789 -3.080 0.571 0.033 0.926 -0.969
H11 -0.926 -1.363 0.658 -1.455 0.603 0.627
H12 -0.561 -1.733 -1.026 -1.062 -1.016 -0.420
H13 0.741 0.280 -1.404 1.330 0.460 -1.621
H14 -1.217 1.254 0.870 -1.465 -0.952 1.761

COCC(=O)CC=O:

Energy above the relaxed shape: 3.187 eV

atom x y z Fx Fy Fz
C1 -0.162 1.069 2.014 0.480 5.866 10.971
O2 0.020 0.248 1.176 3.485 -11.306 -11.387
C3 1.138 0.536 0.145 -1.865 -6.312 3.168
C4 1.034 -0.679 -0.937 -3.620 3.850 2.260
O5 1.905 -0.762 -1.696 3.464 -1.111 -2.466
C6 -0.328 -1.328 -1.173 2.145 -4.022 -0.479
C7 -1.458 -0.502 -1.442 1.756 5.177 -0.593
O8 -1.345 0.728 -1.550 -0.197 -1.374 0.131
H9 -0.336 1.939 1.529 -1.790 4.019 -0.332
H10 -0.889 0.664 2.813 0.583 1.254 -1.160
H11 0.819 1.276 2.581 -0.852 0.134 0.296
H12 2.075 0.448 0.696 0.013 0.459 -0.269
H13 0.838 1.407 -0.228 -0.479 3.605 -2.018
H14 -0.573 -1.863 -0.267 -0.155 -0.474 0.428
H15 -0.193 -2.186 -2.004 -0.312 1.963 1.690
H16 -2.397 -0.875 -1.573 -2.654 -1.729 -0.242

COC(=O)CO[P@](=O)(O)OC:

Energy above the relaxed shape: 0.348 eV

atom x y z Fx Fy Fz
C1 -2.981 -2.375 0.798 0.883 0.395 -0.141
O2 -2.235 -1.116 1.059 -6.827 -1.119 2.230
C3 -1.092 -1.016 0.643 4.564 0.602 -1.572
O4 -0.504 -1.890 0.053 0.880 -0.552 -0.591
C5 -0.534 0.356 0.955 0.271 0.093 -0.078
O6 0.844 0.433 0.669 0.084 0.076 -0.037
P7 1.301 0.485 -0.866 -0.062 -0.096 0.056
O8 0.258 1.062 -1.707 0.019 0.013 -0.007
O9 1.808 -0.957 -1.190 0.050 0.065 -0.030
O10 2.668 1.240 -0.815 0.014 0.018 -0.009
C11 2.648 2.673 -0.832 0.024 -0.003 -0.009
H12 -2.451 -3.191 1.283 -0.008 0.078 -0.032
H13 -3.985 -2.278 1.191 0.168 0.418 0.123
H14 -2.999 -2.539 -0.275 0.023 0.018 0.032
H15 -0.663 0.560 2.014 0.013 0.003 0.005
H16 -1.099 1.085 0.373 0.010 0.010 -0.006
H17 1.142 -1.595 -0.884 -0.083 -0.019 0.053
H18 3.673 2.990 -0.989 -0.012 -0.004 0.000
H19 2.012 3.030 -1.637 -0.004 0.004 -0.002
H20 2.289 3.051 0.123 -0.008 -0.001 0.013

Cc1ccc(CN=C=S)cc1:

Energy above the relaxed shape: 1.177 eV

atom x y z Fx Fy Fz
C1 -2.306 0.417 2.092 -0.728 -0.521 5.954
C2 -1.232 0.435 1.184 1.955 -0.141 -2.577
C3 -1.426 0.960 -0.107 0.872 -1.167 0.599
C4 -0.376 0.807 -1.065 -5.028 2.929 -1.360
C5 0.807 0.314 -0.807 3.145 -0.912 2.796
C6 1.913 0.282 -1.798 -0.727 -1.484 -0.770
N7 2.076 -1.117 -2.309 0.753 5.007 -0.635
C8 1.893 -2.205 -1.968 -1.143 -4.178 0.626
S9 1.535 -3.734 -1.729 0.256 0.158 0.209
C10 1.062 -0.056 0.542 0.070 -1.809 0.571
C11 0.008 -0.147 1.504 1.592 1.529 -2.820
H12 -2.796 -0.570 2.191 -0.124 0.585 -0.438
H13 -1.888 0.553 3.231 -0.767 -0.297 -2.479
H14 -2.987 1.239 2.036 -0.701 0.200 -0.535
H15 -2.437 1.342 -0.297 0.743 0.074 -0.458
H16 -0.578 1.284 -2.032 0.117 -0.492 0.109
H17 2.848 0.524 -1.340 0.527 0.480 0.002
H18 1.632 0.922 -2.637 0.550 -0.125 0.020
H19 2.086 -0.482 0.774 -1.343 0.625 -0.062
H20 0.261 -0.496 2.458 -0.021 -0.460 1.248